Conformers of CC(=O)OCN(C)/C=C/CC#N, computed (isolated molecules, atoms numbered as in the SMILES, hydrogens last, ±0.4 kJ/mol)

conformer: shape | ΔE (kJ/mol)
1: C1-C2-O4-C5 179°; C2-O4-C5-N6 -91°; O4-C5-N6-C7 81°; C5-N6-C8-C9 156°; C8-C9-C10-C11 120° | 0.00
2: C1-C2-O4-C5 -178°; C2-O4-C5-N6 -179°; O4-C5-N6-C7 70°; C5-N6-C8-C9 154°; C8-C9-C10-C11 4° | 1.19
3: C1-C2-O4-C5 -180°; C2-O4-C5-N6 -180°; O4-C5-N6-C7 -69°; C5-N6-C8-C9 -153°; C8-C9-C10-C11 -121° | 3.22
4: C1-C2-O4-C5 -180°; C2-O4-C5-N6 -180°; O4-C5-N6-C7 -70°; C5-N6-C8-C9 -153°; C8-C9-C10-C11 117° | 3.46
5: C1-C2-O4-C5 -179°; C2-O4-C5-N6 -177°; O4-C5-N6-C7 -70°; C5-N6-C8-C9 -153°; C8-C9-C10-C11 117° | 3.65